**Conformers (calculated, gas phase, atoms numbered as in the SMILES, hydrogens last, ±0.004 eV)**

C=Cc1ccc(C(C)(C)COC)cc1B(O)O

conformer: shape | ΔE (eV)
1: C1-C2-C3-C4 26°; C5-C6-C7-C8 56°; C6-C7-C10-O11 -63°; C7-C10-O11-C12 177°; C13-C14-B15-O16 141° | 0.000
2: C1-C2-C3-C4 25°; C5-C6-C7-C8 6°; C6-C7-C10-O11 -179°; C7-C10-O11-C12 -179°; C13-C14-B15-O16 -146° | 0.005
3: C1-C2-C3-C4 38°; C5-C6-C7-C8 127°; C6-C7-C10-O11 65°; C7-C10-O11-C12 180°; C13-C14-B15-O16 -140° | 0.052
4: C1-C2-C3-C4 38°; C5-C6-C7-C8 117°; C6-C7-C10-O11 -66°; C7-C10-O11-C12 -180°; C13-C14-B15-O16 38° | 0.054
5: C1-C2-C3-C4 31°; C5-C6-C7-C8 -175°; C6-C7-C10-O11 62°; C7-C10-O11-C12 -178°; C13-C14-B15-O16 -179° | 0.132

C=Cc1ccc([C@@H](C)c2ccccc2)cc1C=O

1: C1-C2-C3-C4 30°; C5-C6-C7-C8 173°; C6-C7-C9-C10 133°; C15-C16-C17-O18 -176° | 0.000
2: C1-C2-C3-C4 -33°; C5-C6-C7-C8 95°; C6-C7-C9-C10 65°; C15-C16-C17-O18 175° | 0.001
3: C1-C2-C3-C4 32°; C5-C6-C7-C8 -9°; C6-C7-C9-C10 127°; C15-C16-C17-O18 -177° | 0.002
4: C1-C2-C3-C4 33°; C5-C6-C7-C8 103°; C6-C7-C9-C10 69°; C15-C16-C17-O18 -177° | 0.005
5: C1-C2-C3-C4 -36°; C5-C6-C7-C8 171°; C6-C7-C9-C10 131°; C15-C16-C17-O18 -6° | 0.006

C=Cc1ccc([C@@](F)(/C=N\O)S(N)(=O)=O)n1CN

1: C1-C2-C3-C4 18°; C5-C6-C7-F8 121°; C6-C7-C9-N10 39°; C9-N10-O11-H25 175°; C6-C7-S12-N13 64° | 0.000
2: C1-C2-C3-C4 25°; C5-C6-C7-F8 -139°; C6-C7-C9-N10 -76°; C9-N10-O11-H25 179°; C6-C7-S12-N13 179°; hydrogen bond N18-H···O14 2.18 Å | 0.034
3: C1-C2-C3-C4 22°; C5-C6-C7-F8 116°; C6-C7-C9-N10 41°; C9-N10-O11-H25 176°; C6-C7-S12-N13 176° | 0.063
4: C1-C2-C3-C4 25°; C5-C6-C7-F8 174°; C6-C7-C9-N10 -64°; C9-N10-O11-H25 177°; C6-C7-S12-N13 53° | 0.070
5: C1-C2-C3-C4 -21°; C5-C6-C7-F8 25°; C6-C7-C9-N10 -63°; C9-N10-O11-H25 -175°; C6-C7-S12-N13 -57° | 0.133

C=Cc1ccc(C(N)=O)c(S(C)(=O)=O)c1

1: C1-C2-C3-C4 177°; C5-C6-C7-N8 66°; C6-C7-N8-H21 25°; C6-C10-S11-C12 -80° | 0.000
2: C1-C2-C3-C4 -16°; C5-C6-C7-N8 -67°; C6-C7-N8-H21 -25°; C6-C10-S11-C12 81° | 0.008
3: C1-C2-C3-C4 3°; C5-C6-C7-N8 -67°; C6-C7-N8-H21 -171°; C6-C10-S11-C12 80° | 0.008
4: C1-C2-C3-C4 -167°; C5-C6-C7-N8 133°; C6-C7-N8-H21 17°; C6-C10-S11-C12 -167°; hydrogen bond N8-H···O13 2.05 Å | 0.183
5: C1-C2-C3-C4 12°; C5-C6-C7-N8 133°; C6-C7-N8-H21 16°; C6-C10-S11-C12 -168°; hydrogen bond N8-H···O13 2.04 Å | 0.184

C=Cc1ccc(C(N)=O)cc1CCN

1: C1-C2-C3-C4 35°; C5-C6-C7-N8 -19°; C6-C7-N8-H20 -22°; C10-C11-C12-C13 80°; C11-C12-C13-N14 62° | 0.000
2: C1-C2-C3-C4 34°; C5-C6-C7-N8 162°; C6-C7-N8-H20 -22°; C10-C11-C12-C13 80°; C11-C12-C13-N14 62° | 0.018
3: C1-C2-C3-C4 30°; C5-C6-C7-N8 21°; C6-C7-N8-H20 22°; C10-C11-C12-C13 -99°; C11-C12-C13-N14 65° | 0.021
4: C1-C2-C3-C4 28°; C5-C6-C7-N8 19°; C6-C7-N8-H20 22°; C10-C11-C12-C13 -100°; C11-C12-C13-N14 -178° | 0.025
5: C1-C2-C3-C4 30°; C5-C6-C7-N8 -18°; C6-C7-N8-H20 -21°; C10-C11-C12-C13 -99°; C11-C12-C13-N14 -180° | 0.034

C=Cc1ccc([C@@H](N)C[C@@H]2CN[C@H]3N[C@@H]23)c(C(=O)O)c1C

1: C1-C2-C3-C4 -35°; C5-C6-C7-N8 109°; C6-C7-N8-H28 180°; C6-C7-C9-C10 63°; C7-C9-C10-C11 50°; hydrogen bond O19-H···N8 1.76 Å | 0.000
2: C1-C2-C3-C4 32°; C5-C6-C7-N8 -76°; C6-C7-N8-H28 -56°; C6-C7-C9-C10 52°; C7-C9-C10-C11 172° | 0.044
3: C1-C2-C3-C4 33°; C5-C6-C7-N8 109°; C6-C7-N8-H28 -60°; C6-C7-C9-C10 162°; C7-C9-C10-C11 -77°; hydrogen bond N8-H···O18 2.15 Å | 0.050
4: C1-C2-C3-C4 32°; C5-C6-C7-N8 139°; C6-C7-N8-H28 175°; C6-C7-C9-C10 60°; C7-C9-C10-C11 -178° | 0.072
5: C1-C2-C3-C4 36°; C5-C6-C7-N8 115°; C6-C7-N8-H28 -64°; C6-C7-C9-C10 60°; C7-C9-C10-C11 -170°; hydrogen bond O19-H···N8 1.74 Å | 0.157